**Computed bond dissociation enthalpies (gas phase, 298.15 K, ±2 kJ/mol)**

C#Cc1cccc(CCC=O)c1

bond,radicals formed,bond dissociation enthalpy (kJ/mol)
C-C,C#Cc1cccc([CH2])c1 + [CH2]C=O,297.4
C-C,C#Cc1cccc(C[CH2])c1 + [CH]=O,352.1
C-H,C#Cc1cccc([CH]CC=O)c1 + [H],371.1
C-H,C#Cc1cccc(CC[C]=O)c1 + [H],373.3
C-H,C#Cc1cccc(C[CH]C=O)c1 + [H],378.9
C-C,C#Cc1c[c]ccc1 + [CH2]CC=O,430.8
C-H,C#Cc1c[c]cc(CCC=O)c1 + [H],471.9
C-H,C#Cc1cc[c]c(CCC=O)c1 + [H],472.0
C-H,C#Cc1[c]c(CCC=O)ccc1 + [H],474.8
C-H,C#Cc1[c]ccc(CCC=O)c1 + [H],477.6
C-H,[C]#Cc1cccc(CCC=O)c1 + [H],545.2
C-C,[C]#C + O=CCCc1c[c]ccc1,584.8

C#Cc1cccc(CCCN)c1

bond,radicals formed,bond dissociation enthalpy (kJ/mol)
C-C,C#Cc1cccc([CH2])c1 + [CH2]CN,328.3
C-C,C#Cc1cccc(C[CH2])c1 + [CH2]N,348.1
C-N,C#Cc1cccc(CC[CH2])c1 + [NH2],360.7
C-H,C#Cc1cccc([CH]CCN)c1 + [H],371.1
C-H,C#Cc1cccc(CC[CH]N)c1 + [H],386.8
N-H,C#Cc1cccc(CCC[NH])c1 + [H],416.0
C-H,C#Cc1cccc(C[CH]CN)c1 + [H],416.2
C-C,C#Cc1c[c]ccc1 + [CH2]CCN,434.4
C-H,C#Cc1c[c]cc(CCCN)c1 + [H],471.1
C-H,C#Cc1cc[c]c(CCCN)c1 + [H],471.3
C-H,C#Cc1[c]c(CCCN)ccc1 + [H],475.4
C-H,C#Cc1[c]ccc(CCCN)c1 + [H],477.3
C-H,[C]#Cc1cccc(CCCN)c1 + [H],544.4
C-C,[C]#C + NCCCc1c[c]ccc1,584.4